**Enthalpies of isomers of C11H14O3, computed (gas phase, 298.15 K, ±3 kJ/mol)**

{"isomer": "OC[C@H](C[C@@H]1CO1)Oc1ccccc1", "enthalpy_above_the_lowest_of_these_kj_per_mol": 225}
{"isomer": "CCOC(=O)OCCc1ccccc1", "enthalpy_above_the_lowest_of_these_kj_per_mol": 26}
{"isomer": "Cc1ccc([C@H](CO)CC(=O)O)cc1", "enthalpy_above_the_lowest_of_these_kj_per_mol": 0}